# Bonds broken and formed (calculated, gas phase, 298.15 K, bond dissociation enthalpies in kJ/mol, from a machine-learned potential, ±2 kJ/mol)

C=CCCCC#N + chlorine (ClCl) → C=CCCC(Cl)C#N + hydrogen chloride (Cl); broken C-H in C=CCCCC#N 391, Cl-Cl in chlorine (ClCl) 242; formed C-Cl in C=CCCC(Cl)C#N 304, H-Cl in hydrogen chloride (Cl) 431; ΔH 633 - 735 = -102 kJ/mol

COC(=O)c1cc(N)cc(-c2ccccc2)c1 + water (O) → hydroxylamine (NO) + COC(=O)c1cccc(-c2ccccc2)c1; broken N-C in COC(=O)c1cc(N)cc(-c2ccccc2)c1 438, O-H in water (O) 496; formed N-O in hydroxylamine (NO) 266, C-H in COC(=O)c1cccc(-c2ccccc2)c1 472; ΔH 934 - 738 = 196 kJ/mol